Computed reaction enthalpies from bond strengths (gas phase, 298.15 K, bond dissociation enthalpies in kJ/mol, from a machine-learned potential, ±2 kJ/mol)

CC(=O)OCCCCC(C)(C)C + Br (hydrogen bromide) → CC(C)(C)CCBr + CCOC(C)=O (ethyl acetate)
Broken: C-C in CC(=O)OCCCCC(C)(C)C 375, Br-H in Br (hydrogen bromide) 365
Formed: C-Br in CC(C)(C)CCBr 295, C-H in CCOC(C)=O (ethyl acetate) 431
ΔH = 740 - 726 = 14 kJ/mol